**Vibrations (calculated, gas phase, harmonic)**

O=C1NC(=O)[C@@H](C(F)(F)F)N1, C4H3F3N2O2:

Frequencies (harmonic, cm-1): 52, 73, 135, 147, 251, 309, 358, 384, 417, 530, 540, 558, 589, 634, 657, 732, 757, 767, 888, 947, 989, 1130, 1177, 1211, 1238, 1292, 1308, 1365, 1382, 1413, 1439, 1834, 1873, 3094, 3659, 3668
Zero-point energy: 54.0 kcal/mol
Entropy at 298.15 K (vibrations below 60 cm^-1 counted as 60): 400.7 J/(mol K)
Rotational constants (GHz): 1.821, 0.964, 0.737

O=C1NC(=O)[C@@H](C(F)F)N1, C4H4F2N2O2:

Frequencies (harmonic, cm-1): 73, 75, 140, 153, 272, 323, 401, 430, 523, 563, 578, 633, 673, 693, 764, 821, 912, 973, 990, 1116, 1137, 1183, 1214, 1283, 1352, 1365, 1391, 1399, 1428, 1438, 1824, 1867, 3082, 3126, 3656, 3663
Zero-point energy: 59.3 kcal/mol
Entropy at 298.15 K (vibrations below 60 cm^-1 counted as 60): 386.5 J/(mol K)
Rotational constants (GHz): 1.930, 1.198, 0.892

O=C1NC(=O)[C@@H](C2CCC2)N1, C7H10N2O2:

Frequencies (harmonic, cm-1): 54, 72, 117, 131, 162, 268, 303, 369, 423, 514, 548, 584, 636, 641, 686, 754, 768, 776, 812, 896, 916, 940, 970, 979, 993, 1043, 1060, 1149, 1158, 1199, 1210, 1255, 1259, 1264, 1271, 1282, 1307, 1346, 1361, 1382, 1413, 1434, 1482, 1491, 1518, 1816, 1853, 3043, 3055, 3064, 3074, 3082, 3119, 3127, 3140, 3658, 3676
Zero-point energy: 108.5 kcal/mol
Entropy at 298.15 K (vibrations below 60 cm^-1 counted as 60): 411.2 J/(mol K)
Rotational constants (GHz): 1.818, 0.858, 0.686

O=C1NC(=O)[C@@H](CCl)N1, C4H5ClN2O2:

Frequencies (harmonic, cm-1): 23, 96, 132, 154, 253, 348, 411, 447, 567, 594, 627, 656, 710, 765, 800, 875, 959, 994, 1058, 1143, 1204, 1211, 1261, 1324, 1361, 1380, 1415, 1435, 1484, 1819, 1860, 3060, 3097, 3169, 3657, 3679
Zero-point energy: 62.9 kcal/mol
Entropy at 298.15 K (vibrations below 60 cm^-1 counted as 60): 385.0 J/(mol K)
Rotational constants (GHz): 2.202, 0.959, 0.691

O=C1NC(=O)[C@@H](Cl)N1, C3H3ClN2O2:

Frequencies (harmonic, cm-1): 87, 138, 198, 368, 396, 466, 551, 563, 637, 659, 724, 767, 818, 923, 984, 1108, 1201, 1268, 1312, 1363, 1406, 1423, 1838, 1875, 3148, 3654, 3662
Zero-point energy: 45.1 kcal/mol
Entropy at 298.15 K (vibrations below 60 cm^-1 counted as 60): 350.5 J/(mol K)
Rotational constants (GHz): 2.688, 1.523, 1.081

O=C1NC(=O)[C@@H](OC(F)(F)F)N1, C4H3F3N2O3:

Frequencies (harmonic, cm-1): 38, 45, 87, 131, 159, 221, 338, 390, 407, 444, 497, 551, 572, 611, 631, 649, 683, 721, 759, 766, 902, 944, 987, 1081, 1108, 1196, 1204, 1265, 1320, 1330, 1366, 1390, 1424, 1446, 1843, 1880, 3113, 3661, 3674
Zero-point energy: 56.9 kcal/mol
Entropy at 298.15 K (vibrations below 60 cm^-1 counted as 60): 423.0 J/(mol K)
Rotational constants (GHz): 1.708, 0.625, 0.509